Computed isomers of C9H7NO (isolated molecules, 298.15 K, ±0.02 eV)

{"isomer": "N#CCC(=O)c1ccccc1", "delta_h_relative_to_the_lowest_isomer_listed_ev": 0.000}
{"isomer": "N#Cc1ccc(CC=O)cc1", "delta_h_relative_to_the_lowest_isomer_listed_ev": 0.155}
{"isomer": "N#C[C@H](C=O)c1ccccc1", "delta_h_relative_to_the_lowest_isomer_listed_ev": 0.334}
{"isomer": "N#Cc1ccc(/C=C\\O)cc1", "delta_h_relative_to_the_lowest_isomer_listed_ev": 0.358}
{"isomer": "N#Cc1ccc([C@H]2CO2)cc1", "delta_h_relative_to_the_lowest_isomer_listed_ev": 1.066}
{"isomer": "C#Cc1ccc(C(C)=O)nc1", "delta_h_relative_to_the_lowest_isomer_listed_ev": 1.378}
{"isomer": "C#Cc1ccnc(C(C)=O)c1", "delta_h_relative_to_the_lowest_isomer_listed_ev": 1.395}
{"isomer": "C=C(/C=C/C#N)c1ccco1", "delta_h_relative_to_the_lowest_isomer_listed_ev": 1.517}
{"isomer": "CC#Cc1ncccc1C=O", "delta_h_relative_to_the_lowest_isomer_listed_ev": 1.568}
{"isomer": "C#Cc1ncccc1C(C)=O", "delta_h_relative_to_the_lowest_isomer_listed_ev": 1.633}
{"isomer": "C#CC(=O)Cc1ccncc1", "delta_h_relative_to_the_lowest_isomer_listed_ev": 1.860}
{"isomer": "C#CCC(=O)/C(C#N)=C/C=C", "delta_h_relative_to_the_lowest_isomer_listed_ev": 2.775}